## Proton affinities of CS(=O)(=O)c1cccc(NCC#N)c1, computed (gas phase, 298.15 K, ±2 kJ/mol)

ion formed,atom,proton affinity (kJ/mol)
CS(=O)(=[OH+])c1cccc(NCC#N)c1,O,839
CS(=O)(=O)c1cccc([NH2+]CC#N)c1,N,828